Enthalpies of homolysis of NCC(Br)NC(=O)c1ccccc1, computed (isolated molecules, 298.15 K, some bonds left out, ±2 kJ/mol):

bond: radicals formed; enthalpy of homolysis (kJ/mol)
C-H: NCC(Br)NC(=O)c1[c]cccc1 + [H]; 474.9
C-H: NCC(Br)NC(=O)c1cc[c]cc1 + [H]; 472.4
C-H: NCC(Br)NC(=O)c1c[c]ccc1 + [H]; 472.3
N-H: NCC(Br)[N]C(=O)c1ccccc1 + [H]; 454.8
C-C: NCC(Br)N[C]=O + [c]1ccccc1; 429.2
N-H: [NH]CC(Br)NC(=O)c1ccccc1 + [H]; 428.2
C-H: NC[C](Br)NC(=O)c1ccccc1 + [H]; 411.1
C-N: NC[CH]Br + [NH]C(=O)c1ccccc1; 409.6
C-N: [NH]C(Br)CN + O=[C]c1ccccc1; 408.3
C-C: [CH2]N + O=C(N[CH]Br)c1ccccc1; 348.8
C-Br: NC[CH]NC(=O)c1ccccc1 + [Br]; 275.9